## Geometry of CC(C)/C=C\N(C)C[C@H]1CO1, C9H17NO, computed (isolated molecules, Å, at the energy minimum)

28
CC(C)/C=C\N(C)C[C@H]1CO1 C9H17NO
C -0.1912 -1.6558 0.3524
C 1.3385 0.9746 -1.7445
C -0.8927 -1.0609 1.3235
C 1.2961 -0.0237 -0.6271
H -1.1217 2.2041 2.4137
H -3.1916 -0.1176 2.4395
H 1.4832 -2.5934 -1.5763
O 2.1230 0.6293 -2.8937
H 0.3886 1.4371 -1.9899
H 0.0525 -2.7118 0.4440
C 2.5677 1.6989 -2.0570
N 0.2565 -1.0247 -0.8304
H -0.9655 0.7507 3.4014
H -1.1662 0.7951 0.3499
C -1.3988 0.3504 1.3198
C -2.9171 0.3501 1.4922
H 2.2903 -0.4868 -0.5335
H -3.4000 -0.2051 0.6896
C 0.6165 -1.9823 -1.8654
H 3.4633 1.4853 -1.4868
H 0.8634 -1.4569 -2.7836
H -0.2280 -2.6406 -2.0563
H 2.5104 2.6829 -2.5025
H -1.1504 -1.6650 2.1868
H -3.3089 1.3676 1.4938
H 0.3397 1.2137 2.3154
C -0.7443 1.1810 2.4232
H 1.0867 0.5037 0.3016

Rotational constants (GHz): 1.694, 0.587, 0.489